Calculated conformers of C[C@@H]1CC[C@H]1Cc1ncc(C(=O)OCC=O)cn1 (gas phase, atoms numbered as in the SMILES, hydrogens last, machine-learned potential, ±0.004 eV)

| conformer | shape | relative energy (eV) |
| --- | --- | --- |
| 1 | C4-C5-C6-C7 170°; C5-C6-C7-N8 -101°; C9-C10-C11-O12 -180°; C10-C11-O13-C14 175°; C11-O13-C14-C15 -75° | 0.000 |
| 2 | C4-C5-C6-C7 168°; C5-C6-C7-N8 74°; C9-C10-C11-O12 -179°; C10-C11-O13-C14 -174°; C11-O13-C14-C15 75° | 0.001 |
| 3 | C4-C5-C6-C7 168°; C5-C6-C7-N8 78°; C9-C10-C11-O12 3°; C10-C11-O13-C14 -174°; C11-O13-C14-C15 75° | 0.001 |
| 4 | C4-C5-C6-C7 -66°; C5-C6-C7-N8 -28°; C9-C10-C11-O12 180°; C10-C11-O13-C14 175°; C11-O13-C14-C15 -74° | 0.053 |
| 5 | C4-C5-C6-C7 170°; C5-C6-C7-N8 77°; C9-C10-C11-O12 0°; C10-C11-O13-C14 179°; C11-O13-C14-C15 -178° | 0.060 |